Distorted molecules: computed positions (Å), relaxed positions (Å), forces (eV/Å, ±0.009) and work on the way back, half of force times distance (eV); atoms in the order of the SMILES, hydrogens last

C=C[C@@H](C#CC)OC(=O)Cc1ccc(C)cc1

atom x y z x0 y0 z0 Fx Fy Fz work
C1 -0.32 3.44 -0.29 -0.31 3.36 -0.22 2.48 -7.44 9.07 0.63
C2 -0.77 2.17 0.32 -0.87 2.28 0.31 -2.08 5.88 -5.90 0.46
C3 -2.07 1.51 -0.28 -2.03 1.53 -0.29 5.58 1.60 -4.18 0.15
C4 -2.53 2.20 -1.62 -2.48 2.04 -1.58 6.20 -7.31 18.00 1.10
C5 -2.86 2.50 -2.61 -2.85 2.47 -2.64 -4.03 4.30 -14.31 0.13
C6 -3.19 2.98 -3.88 -3.30 2.99 -3.93 -0.76 -0.01 -3.01 0.12
O7 -1.69 0.14 -0.47 -1.63 0.15 -0.48 0.90 -1.91 -1.10 0.02
C8 -1.72 -0.73 0.62 -1.75 -0.64 0.61 -5.92 7.70 1.51 0.43
O9 -2.36 -0.15 1.61 -2.21 -0.27 1.66 3.38 -4.21 -2.38 0.45
C10 -1.27 -2.06 0.33 -1.18 -2.01 0.35 3.57 0.23 -0.71 0.16
C11 0.30 -1.93 0.73 0.28 -2.01 0.71 -0.48 -2.08 -1.93 0.11
C12 0.63 -2.41 2.00 0.69 -2.31 2.00 1.47 1.52 -0.20 0.12
C13 1.95 -2.36 2.41 2.04 -2.29 2.34 4.70 0.30 -3.56 0.35
C14 3.06 -2.10 1.40 3.01 -1.95 1.40 -4.75 0.02 2.82 0.12
C15 4.45 -1.95 1.88 4.47 -1.90 1.78 1.57 2.67 -7.36 0.45
C16 2.56 -1.78 0.15 2.60 -1.65 0.11 8.04 1.67 -1.47 0.30
C17 1.37 -1.69 -0.31 1.25 -1.67 -0.24 -9.44 -0.62 2.96 0.66
H18 -0.67 3.82 -1.08 -0.68 3.78 -1.16 -2.81 2.53 -5.95 0.20
H19 0.56 3.88 0.19 0.51 3.86 0.26 -0.50 0.04 -0.28 0.00
H20 -0.55 1.89 1.28 -0.51 1.88 1.25 1.17 -0.93 2.37 -0.01
H21 -2.80 1.54 0.35 -2.86 1.54 0.42 -4.33 0.30 3.83 0.26
H22 -4.23 3.06 -3.98 -4.38 3.06 -3.95 -1.54 0.43 0.17 0.12
H23 -2.99 2.40 -4.80 -2.99 2.32 -4.73 0.67 -0.31 1.04 0.05
H24 -2.80 3.95 -4.12 -2.88 3.97 -4.12 0.48 0.80 0.22 -0.01
H25 -1.80 -2.69 0.99 -1.73 -2.71 0.97 -0.20 -1.11 0.46 0.00
H26 -1.27 -2.33 -0.75 -1.32 -2.26 -0.70 -0.57 0.42 1.09 0.06
H27 -0.04 -2.56 2.79 -0.05 -2.57 2.75 -1.53 -0.34 0.47 0.00
H28 2.45 -2.52 3.34 2.34 -2.53 3.36 -0.90 -0.42 1.18 0.06
H29 5.19 -2.14 0.86 5.10 -2.11 0.92 -1.80 -0.04 2.82 0.17
H30 4.70 -2.54 2.61 4.69 -2.63 2.56 1.30 -3.11 3.64 0.04
H31 4.78 -0.93 2.07 4.74 -0.92 2.16 -0.55 0.25 0.40 0.03
H32 3.25 -1.32 -0.63 3.34 -1.39 -0.64 0.12 -1.10 1.06 0.04
H33 0.96 -1.40 -1.25 0.95 -1.43 -1.25 0.58 0.28 -0.75 -0.01

Sum of the work: 6.75 eV. Energy above the relaxed shape: 6.82 eV

CC(=O)Nc1cccc(/C=C\C2CCC2)c1

atom x y z x0 y0 z0 Fx Fy Fz work
C1 1.37 4.17 0.31 1.37 4.17 0.31 -0.02 0.01 0.00 0.00
C2 0.78 2.78 0.33 0.78 2.78 0.33 0.03 -0.04 -0.01 0.00
O3 1.48 1.79 0.24 1.48 1.79 0.24 -0.02 0.03 0.00 0.00
N4 -0.59 2.74 0.44 -0.59 2.74 0.44 -0.01 0.05 -0.01 0.00
C5 -1.43 1.61 0.42 -1.43 1.61 0.42 0.02 -0.03 0.01 0.00
C6 -2.80 1.84 0.25 -2.80 1.84 0.25 0.01 0.03 0.00 0.00
C7 -3.68 0.78 0.24 -3.68 0.78 0.24 -0.03 -0.02 -0.01 0.00
C8 -3.21 -0.52 0.39 -3.21 -0.52 0.39 0.00 0.03 0.00 0.00
C9 -1.85 -0.77 0.54 -1.85 -0.77 0.54 0.02 -0.03 0.02 0.00
C10 -1.38 -2.15 0.70 -1.38 -2.15 0.70 -0.01 -0.01 0.00 0.00
C11 -0.22 -2.67 0.26 -0.22 -2.67 0.26 0.04 0.03 0.03 0.00
C12 0.84 -2.00 -0.53 0.84 -2.00 -0.53 0.31 0.57 0.22 0.00
C13 1.66 -2.85 -1.53 1.66 -2.85 -1.53 0.13 0.27 0.56 0.00
C14 2.91 -2.03 -1.14 2.91 -2.03 -1.14 -0.16 0.65 0.43 0.00
C15 2.20 -1.57 0.20 2.19 -1.65 0.17 -0.56 -5.85 -1.95 0.27
C16 -0.96 0.31 0.58 -0.96 0.31 0.58 -0.02 0.04 -0.01 0.00
H17 1.84 4.32 -0.66 1.84 4.32 -0.66 0.00 0.00 0.01 0.00
H18 2.14 4.22 1.07 2.14 4.22 1.07 0.00 0.00 0.00 0.00
H19 0.63 4.96 0.48 0.63 4.96 0.48 0.01 -0.01 0.00 0.00
H20 -1.05 3.63 0.46 -1.05 3.63 0.46 0.02 -0.04 0.00 0.00
H21 -3.16 2.85 0.13 -3.16 2.85 0.13 0.00 0.00 0.00 0.00
H22 -4.74 0.96 0.12 -4.74 0.96 0.12 0.00 0.00 0.00 0.00
H23 -3.91 -1.35 0.38 -3.91 -1.35 0.38 -0.01 -0.01 0.01 0.00
H24 -2.07 -2.82 1.21 -2.07 -2.82 1.21 0.01 0.00 -0.01 0.00
H25 -0.04 -3.72 0.48 -0.04 -3.72 0.48 0.00 0.00 0.00 0.00
H26 0.46 -1.11 -1.03 0.46 -1.11 -1.03 -0.10 -0.03 -0.09 0.00
H27 1.74 -3.88 -1.18 1.74 -3.88 -1.18 0.00 -0.02 -0.01 0.00
H28 1.34 -2.85 -2.57 1.34 -2.85 -2.57 0.02 0.04 0.04 0.00
H29 3.86 -2.56 -1.06 3.86 -2.56 -1.06 0.00 0.03 0.06 0.00
H30 3.03 -1.16 -1.78 3.03 -1.16 -1.78 0.05 -0.04 -0.14 0.00
H31 2.30 -0.64 0.55 2.30 -0.64 0.55 0.37 3.41 1.21 0.00
H32 2.40 -2.37 0.97 2.40 -2.37 0.97 -0.09 0.97 -0.36 0.00
H33 0.09 0.15 0.75 0.09 0.15 0.75 -0.01 0.00 0.00 0.00

Sum of the work: 0.27 eV. Energy above the relaxed shape: 0.26 eV

O=C(/C=C/CF)Cc1ccc(F)cc1

atom x y z x0 y0 z0 Fx Fy Fz work
O1 -2.07 -1.56 -0.99 -2.08 -1.61 -1.00 -1.98 -3.29 -3.32 0.11
C2 -1.62 -0.83 -0.20 -1.60 -0.84 -0.19 2.16 1.62 3.41 0.03
C3 -1.70 0.62 -0.37 -1.68 0.64 -0.35 1.96 0.01 2.76 0.05
C4 -2.27 1.14 -1.39 -2.30 1.18 -1.40 -1.92 2.29 -2.55 0.09
C5 -2.44 2.62 -1.65 -2.44 2.64 -1.64 1.51 0.03 0.54 0.00
F6 -1.82 3.38 -0.65 -1.84 3.37 -0.64 -0.56 -0.41 -0.27 0.01
C7 -0.87 -1.37 1.04 -0.86 -1.33 1.03 0.71 1.44 -0.08 0.03
C8 0.65 -1.11 0.89 0.62 -1.06 0.87 -2.26 -0.06 -0.21 0.03
C9 1.30 -0.16 1.65 1.29 -0.15 1.68 -0.16 0.79 1.62 0.03
C10 2.66 0.10 1.50 2.65 0.10 1.50 -0.93 1.34 1.85 0.00
C11 3.31 -0.55 0.54 3.32 -0.57 0.50 1.46 -1.51 -2.39 0.07
F12 4.62 -0.32 0.34 4.63 -0.34 0.33 -0.01 0.07 0.15 0.00
C13 2.71 -1.46 -0.32 2.69 -1.48 -0.33 -2.01 -0.96 -0.05 0.03
C14 1.30 -1.76 -0.13 1.33 -1.72 -0.14 3.33 0.88 -0.22 0.07
H15 -1.18 1.23 0.38 -1.22 1.27 0.40 -0.28 -0.03 -0.14 0.00
H16 -2.73 0.52 -2.13 -2.75 0.52 -2.14 -0.06 -0.31 -0.15 0.00
H17 -3.48 2.93 -1.73 -3.49 2.92 -1.68 -0.36 -0.07 0.18 0.01
H18 -1.93 2.94 -2.57 -1.97 2.91 -2.59 -0.15 -0.31 -0.15 0.01
H19 -1.06 -2.41 1.13 -1.05 -2.40 1.13 -0.18 -0.70 0.00 0.00
H20 -1.24 -0.84 1.92 -1.23 -0.82 1.92 0.07 -0.11 -0.03 0.00
H21 0.75 0.37 2.46 0.75 0.37 2.46 0.41 -0.50 -0.79 0.00
H22 3.21 0.80 2.15 3.18 0.81 2.13 -0.46 -0.36 -0.40 0.01
H23 3.25 -1.99 -1.11 3.25 -1.99 -1.10 -0.04 0.47 0.44 0.00
H24 0.81 -2.44 -0.79 0.82 -2.42 -0.78 -0.27 -0.34 -0.18 -0.01

Sum of the work: 0.57 eV. Energy above the relaxed shape: 0.57 eV

O=[N+]([O-])c1cccnc1-c1ccncc1

atom x y z x0 y0 z0 Fx Fy Fz work
O1 2.07 -0.26 1.44 2.09 -0.12 1.47 1.85 2.01 -1.65 0.13
N2 2.24 0.60 0.53 2.17 0.58 0.48 -3.38 -0.76 -1.88 0.17
O3 3.17 0.88 -0.25 3.20 0.81 -0.16 -0.09 -0.92 2.28 0.13
C4 0.91 1.19 0.03 0.95 1.24 0.01 0.18 4.78 -0.95 0.13
C5 0.86 2.70 -0.33 1.04 2.59 -0.28 19.24 -10.25 4.89 2.42
C6 -0.12 3.31 -0.56 -0.13 3.26 -0.61 -12.01 9.12 -3.74 -0.07
C7 -1.29 2.60 -0.57 -1.31 2.53 -0.62 -3.87 -2.39 -0.38 0.13
N8 -1.32 1.22 -0.31 -1.39 1.22 -0.38 -9.74 8.58 -3.01 0.45
C9 -0.35 0.58 -0.16 -0.27 0.56 -0.08 11.43 -6.87 3.72 0.67
C10 -0.39 -0.91 0.09 -0.41 -0.91 0.09 5.87 1.39 -5.52 -0.06
C11 0.62 -1.87 -0.57 0.51 -1.80 -0.45 -11.64 3.21 8.30 1.25
C12 0.31 -3.11 -0.42 0.28 -3.16 -0.30 0.96 -7.17 0.42 0.19
N13 -0.70 -3.67 0.26 -0.77 -3.67 0.34 -2.93 3.86 1.38 0.16
C14 -1.62 -2.63 0.77 -1.65 -2.80 0.85 -1.00 -11.88 1.18 1.07
C15 -1.46 -1.37 0.61 -1.52 -1.42 0.74 -5.75 3.89 4.17 0.35
H16 2.05 3.20 -0.31 2.00 3.09 -0.23 -3.73 -1.43 -0.05 0.17
H17 -0.11 4.40 -0.84 -0.12 4.31 -0.84 -0.21 -1.18 0.34 0.05
H18 -2.29 3.04 -0.91 -2.25 3.02 -0.84 1.68 -0.65 0.94 0.07
H19 1.28 -1.59 -1.07 1.38 -1.47 -0.99 9.72 4.29 -6.99 0.46
H20 1.04 -3.91 -0.75 0.98 -3.88 -0.71 -0.87 1.11 -0.05 0.04
H21 -2.53 -3.22 1.38 -2.50 -3.23 1.36 2.40 2.12 -1.73 0.04
H22 -2.27 -0.72 1.18 -2.27 -0.76 1.15 1.88 -0.88 -1.68 0.04

Sum of the work: 8.02 eV. Energy above the relaxed shape: 7.66 eV